**Conformers (computed, gas phase, atoms numbered as in the SMILES, hydrogens last, ±0.1 kcal/mol)**

C[C@@H]1CS[C@@H]2OC[C@@]3(Br)COC[C@@]3(C(C)(C)C)[C@H]2C1

| conformer | shape | relative energy (kcal/mol) |
| --- | --- | --- |
| 1 | C12-C13-C14-C15 39°; C1 on C2 axial; O6 on C5 equatorial; C13 on C18 equatorial; S4 on C5 equatorial; Br9 on C8 axial; C10 on C8 equatorial; C12 on C13 axial; C14 on C13 equatorial; C19 on C18 equatorial | 0.00 |
| 2 | C12-C13-C14-C15 42° | 2.20 |
| 3 | C12-C13-C14-C15 173° | 3.04 |

C[C@@H]1CS[C@@H]2OC[C@]3(Br)COC[C@]3(C(C)(C)C)[C@@H]2C1

| conformer | shape | relative energy (kcal/mol) |
| --- | --- | --- |
| 1 | C12-C13-C14-C15 -174° | 0.00 |
| 2 | C12-C13-C14-C15 -53°; C1 on C2 equatorial; O6 on C5 axial; C13 on C18 equatorial; S4 on C5 equatorial; Br9 on C8 equatorial; C10 on C8 axial; C12 on C13 equatorial; C14 on C13 axial; C19 on C18 axial | 1.21 |
| 3 | C12-C13-C14-C15 74° | 5.95 |
| 4 | C12-C13-C14-C15 174° | 7.57 |